# Enthalpies of isomers of C8H16N2O2S, calculated (gas phase, 298.15 K, ±0.2 kcal/mol)

{"isomer": "CC(=O)N[C@H]1CCS[C@@H](NO)CC1", "delta_h_relative_to_the_lowest_isomer_listed_kcal_per_mol": 0.9}
{"isomer": "CC(=O)N[C@H]1CCS[C@H](NO)CC1", "delta_h_relative_to_the_lowest_isomer_listed_kcal_per_mol": 0.0}